A distorted molecule, calculated positions (Å), relaxed positions (Å), forces (eV/Å, ±0.009) and work on the way back, half of force times distance (eV). Atoms in the order of the SMILES, hydrogens last

C=C[C@H](F)S/C=C\c1ccc(F)cc1

atom,x (Å),y (Å),z (Å),x0 (Å),y0 (Å),z0 (Å),Fx (eV/Å),Fy (eV/Å),Fz (eV/Å),work (eV)
C1,-0.55,3.95,-1.85,-0.55,3.95,-1.85,1.94,1.47,0.91,0.00
C2,-1.26,3.19,-1.02,-1.26,3.19,-1.02,0.12,0.09,0.01,0.00
C3,-1.01,3.10,0.44,-1.01,3.10,0.44,0.02,0.01,0.04,0.00
F4,0.00,3.96,0.82,0.00,3.96,0.82,-0.02,-0.03,0.02,0.00
S5,-0.65,1.42,0.99,-0.65,1.42,0.99,-0.01,0.02,0.00,0.00
C6,0.69,1.05,-0.07,0.69,1.05,-0.07,0.01,-0.01,-0.01,0.00
C7,1.19,-0.17,-0.34,1.19,-0.17,-0.34,0.01,0.03,-0.02,0.00
C8,0.75,-1.47,0.17,0.75,-1.47,0.17,0.01,-0.04,0.00,0.00
C9,0.11,-1.64,1.40,0.11,-1.64,1.40,0.00,0.02,0.00,0.00
C10,-0.30,-2.90,1.82,-0.30,-2.90,1.82,0.01,-0.02,-0.03,0.00
C11,-0.08,-3.98,1.00,-0.08,-3.98,1.00,-0.02,0.00,0.02,0.00
F12,-0.48,-5.20,1.40,-0.48,-5.20,1.40,0.01,0.01,0.00,0.00
C13,0.57,-3.86,-0.22,0.57,-3.86,-0.22,0.01,0.04,0.01,0.00
C14,0.98,-2.60,-0.62,0.98,-2.60,-0.62,-0.01,-0.01,0.02,0.00
H15,-0.77,3.97,-2.91,-0.77,3.97,-2.91,0.06,0.06,-0.01,0.00
H16,0.34,4.63,-1.45,0.26,4.57,-1.49,-2.13,-1.62,-0.95,0.15
H17,-2.07,2.58,-1.39,-2.07,2.58,-1.39,0.01,0.01,-0.02,0.00
H18,-1.91,3.37,1.01,-1.91,3.37,1.01,0.00,0.00,0.00,0.00
H19,1.13,1.92,-0.54,1.13,1.92,-0.54,0.00,-0.01,0.01,0.00
H20,2.01,-0.19,-1.05,2.01,-0.19,-1.05,-0.01,0.00,0.01,0.00
H21,-0.03,-0.80,2.06,-0.03,-0.80,2.06,0.00,0.00,0.00,0.00
H22,-0.79,-3.04,2.78,-0.79,-3.04,2.78,-0.01,0.00,0.01,0.00
H23,0.73,-4.74,-0.83,0.73,-4.74,-0.83,0.00,-0.02,-0.01,0.00
H24,1.49,-2.49,-1.57,1.49,-2.49,-1.57,0.00,0.00,0.00,0.00

Sum of the work: 0.15 eV. Energy above the relaxed shape: 0.17 eV